## Bonds broken and formed, calculated (gas phase, 298.15 K, bond dissociation enthalpies in kcal/mol, machine-learned potential, ±0.5 kcal/mol)

C#CCCCCCCC + hydrogen, [H][H] -> C#CCCCCCC + methane, C
Broken: C-C in C#CCCCCCCC 88.8, H-H in hydrogen, [H][H] 104.1
Formed: C-H in C#CCCCCCC 101.1, C-H in methane, C 104.7
ΔH = 192.9 - 205.8 = -12.9 kcal/mol